**Bonds broken and formed, computed (isolated molecules, 298.15 K, bond dissociation enthalpies in kcal/mol, from a machine-learned potential, ±0.5 kcal/mol)**

CCCS(=O)(=O)NCO + hydrogen fluoride, F → fluoromethane, CF + CCS(=O)(=O)NCO: ΔH 13.7 kcal/mol
  broken: C-C in CCCS(=O)(=O)NCO 89.4, F-H in hydrogen fluoride, F 136.3
  formed: C-F in fluoromethane, CF 110.3, C-H in CCS(=O)(=O)NCO 101.7